## Calculated effects of one substituent (isolated molecules, 298.15 K, ±0.6 kcal/mol)

### Addition of methanol to the carbonyl group with CO

substituent	molecule	product	reaction enthalpy (kcal/mol)
nitro	CSCC(=O)C[N+](=O)[O-]	COC(O)(CSC)C[N+](=O)[O-]	-13.9
cyano	CSCC(=O)CC#N	COC(O)(CC#N)CSC	-12.9
chloro	CSCC(=O)CCl	COC(O)(CCl)CSC	-12.7
ethynyl	C#CCC(=O)CSC	C#CCC(O)(CSC)OC	-12.0
acetoxy	CSCC(=O)COC(C)=O	COC(O)(COC(C)=O)CSC	-10.7
phenyl	CSCC(=O)Cc1ccccc1	COC(O)(CSC)Cc1ccccc1	-10.6
H	CSCC(C)=O	COC(C)(O)CSC	-10.5
methoxy	COCC(=O)CSC	COCC(O)(CSC)OC	-10.4
methyl	CCC(=O)CSC	CCC(O)(CSC)OC	-10.0
methoxycarbonyl	COC(=O)CC(=O)CSC	COC(=O)CC(O)(CSC)OC	-9.8
bromo	CSCC(=O)CBr	COC(O)(CBr)CSC	-9.7
vinyl	C=CCC(=O)CSC	C=CCC(O)(CSC)OC	-9.4
dimethylamino	CSCC(=O)CN(C)C	COC(O)(CSC)CN(C)C	-9.1
ethyl	CCCC(=O)CSC	CCCC(O)(CSC)OC	-9.0
mercapto	CSCC(=O)CS	COC(O)(CS)CSC	-8.9
2-thienyl	CSCC(=O)Cc1cccs1	COC(O)(CSC)Cc1cccs1	-8.8
hydroxymethyl	CSCC(=O)CCO	COC(O)(CCO)CSC	-8.1
methylsulfonyl	CSCC(=O)CS(C)(=O)=O	COC(O)(CSC)CS(C)(=O)=O	-7.2
isopropyl	CSCC(=O)CC(C)C	COC(O)(CSC)CC(C)C	-6.7
2-hydroxyethyl	CSCC(=O)CCCO	COC(O)(CCCO)CSC	-5.9

### Bond dissociation enthalpy

substituent	molecule	product	bond dissociation enthalpy (kcal/mol)
4-methylphenyl	Cc1ccc(COCOCS(C)=O)cc1	Cc1ccc(CO[CH]OCS(C)=O)cc1 + [H]	96.6
dimethylamino	CN(C)COCOCS(C)=O	CN(C)CO[CH]OCS(C)=O + [H]	97.1
carbamoyl	CS(=O)COCOCC(N)=O	CS(=O)CO[CH]OCC(N)=O + [H]	97.6
acetoxy	CC(=O)OCOCOCS(C)=O	CC(=O)OCO[CH]OCS(C)=O + [H]	98.3
H	COCOCS(C)=O	CO[CH]OCS(C)=O + [H]	98.5
2-thienyl	CS(=O)COCOCc1cccs1	CS(=O)CO[CH]OCc1cccs1 + [H]	98.7
aminomethyl	CS(=O)COCOCCN	CS(=O)CO[CH]OCCN + [H]	99.0

substituent	molecule	product	bond dissociation enthalpy (kcal/mol)
dimethylphosphino	CP(C)c1ccc(Br)[nH]1	CP(C)c1[c]cc(Br)[nH]1 + [H]	118.7
isopropenyl	C=C(C)c1ccc(Br)[nH]1	C=C(C)c1[c]cc(Br)[nH]1 + [H]	119.1
4-methylphenyl	Cc1ccc(-c2ccc(Br)[nH]2)cc1	Cc1ccc(-c2[c]cc(Br)[nH]2)cc1 + [H]	119.1
4-(trifluoromethyl)phenyl	FC(F)(F)c1ccc(-c2ccc(Br)[nH]2)cc1	FC(F)(F)c1ccc(-c2[c]cc(Br)[nH]2)cc1 + [H]	119.2
aminomethyl	NCc1ccc(Br)[nH]1	NCc1[c]cc(Br)[nH]1 + [H]	119.2
acetyl	CC(=O)c1ccc(Br)[nH]1	CC(=O)c1[c]cc(Br)[nH]1 + [H]	119.2
ethyl	CCc1ccc(Br)[nH]1	CCc1[c]cc(Br)[nH]1 + [H]	119.2
benzyl	Brc1ccc(Cc2ccccc2)[nH]1	Brc1c[c]c(Cc2ccccc2)[nH]1 + [H]	119.3
cyclopropyl	Brc1ccc(C2CC2)[nH]1	Brc1c[c]c(C2CC2)[nH]1 + [H]	119.3
H	Brc1ccc[nH]1	Brc1c[c]c[nH]1 + [H]	119.4
amino	Nc1ccc(Br)[nH]1	Nc1[c]cc(Br)[nH]1 + [H]	119.4
formyl	O=Cc1ccc(Br)[nH]1	O=Cc1[c]cc(Br)[nH]1 + [H]	119.7
mercapto	Sc1ccc(Br)[nH]1	Sc1[c]cc(Br)[nH]1 + [H]	119.9
methoxycarbonyl	COC(=O)c1ccc(Br)[nH]1	COC(=O)c1[c]cc(Br)[nH]1 + [H]	120.2
trifluoromethyl	FC(F)(F)c1ccc(Br)[nH]1	FC(F)(F)c1[c]cc(Br)[nH]1 + [H]	120.4
bromo	Brc1ccc(Br)[nH]1	Brc1[c]cc(Br)[nH]1 + [H]	120.6
cyano	N#Cc1ccc(Br)[nH]1	N#Cc1[c]cc(Br)[nH]1 + [H]	120.6
acetoxy	CC(=O)Oc1ccc(Br)[nH]1	CC(=O)Oc1[c]cc(Br)[nH]1 + [H]	120.8
nitro	O=[N+]([O-])c1ccc(Br)[nH]1	O=[N+]([O-])c1[c]cc(Br)[nH]1 + [H]	121.7